**Conformers (calculated, gas phase, atoms numbered as in the SMILES, hydrogens last, machine-learned potential, ±0.4 kJ/mol)**

CN(C)CC(=O)CC1CC1:

conformer: shape, ΔE (kJ/mol)
1: C1-N2-C4-C5 -169°; N2-C4-C5-O6 -139°; C4-C5-C7-C8 71°; C5-C7-C8-C9 -85°, 0.00
2: C1-N2-C4-C5 -70°; N2-C4-C5-O6 141°; C4-C5-C7-C8 -56°; C5-C7-C8-C9 -74°, 1.57
3: C1-N2-C4-C5 -171°; N2-C4-C5-O6 -135°; C4-C5-C7-C8 -168°; C5-C7-C8-C9 160°, 2.51
4: C1-N2-C4-C5 167°; N2-C4-C5-O6 124°; C4-C5-C7-C8 121°; C5-C7-C8-C9 -160°, 2.91
5: C1-N2-C4-C5 168°; N2-C4-C5-O6 138°; C4-C5-C7-C8 -172°; C5-C7-C8-C9 159°, 3.49

CN(C)CC(=O)CCCl:

1: C1-N2-C4-C5 -68°; N2-C4-C5-O6 140°; C4-C5-C7-C8 161°; C5-C7-C8-Cl9 -73°, 0.00
2: C1-N2-C4-C5 -167°; N2-C4-C5-O6 -139°; C4-C5-C7-C8 175°; C5-C7-C8-Cl9 180°, 0.46
3: C1-N2-C4-C5 -71°; N2-C4-C5-O6 135°; C4-C5-C7-C8 -45°; C5-C7-C8-Cl9 -59°, 1.24
4: C1-N2-C4-C5 -166°; N2-C4-C5-O6 -135°; C4-C5-C7-C8 152°; C5-C7-C8-Cl9 -71°, 1.43
5: C1-N2-C4-C5 65°; N2-C4-C5-O6 1°; C4-C5-C7-C8 -180°; C5-C7-C8-Cl9 180°, 6.46